Vibrations of COC[C@@H](N)Oc1ccccc1, C9H13NO2 (computed, gas phase, harmonic)

Frequencies (harmonic, cm-1): 42, 57, 81, 88, 158, 196, 233, 274, 303, 358, 392, 422, 448, 500, 525, 582, 623, 704, 707, 765, 816, 830, 839, 881, 903, 958, 978, 983, 997, 1014, 1047, 1081, 1101, 1130, 1170, 1179, 1189, 1203, 1228, 1249, 1270, 1325, 1341, 1360, 1384, 1413, 1445, 1476, 1491, 1493, 1499, 1523, 1533, 1634, 1651, 1658, 3016, 3034, 3051, 3095, 3114, 3141, 3184, 3190, 3203, 3208, 3214, 3523, 3617
Zero-point energy: 133.4 kcal/mol
Entropy at 298.15 K (vibrations below 60 cm^-1 counted as 60): 448.0 J/(mol K)
Rotational constants (GHz): 2.254, 0.498, 0.433